Computed bond dissociation enthalpies (gas phase, 298.15 K, ±2 kJ/mol)

COC(=O)CC(=O)SCCC(=O)O

bond: radicals formed; bond dissociation enthalpy (kJ/mol)
- C-O: COC(=O)CC(=O)SCC[C]=O + [OH] (hydroxyl radical); 460.0
- O-H: COC(=O)CC(=O)SCCC([O])=O + [H] (hydrogen atom); 459.8
- C-H: [CH2]OC(=O)CC(=O)SCCC(=O)O + [H] (hydrogen atom); 419.2
- C-O: C[O] (methoxy radical) + O=[C]CC(=O)SCCC(=O)O; 418.7
- C-H: COC(=O)CC(=O)S[CH]CC(=O)O + [H] (hydrogen atom); 409.3
- C-H: COC(=O)CC(=O)SC[CH]C(=O)O + [H] (hydrogen atom); 395.1
- C-H: COC(=O)[CH]C(=O)SCCC(=O)O + [H] (hydrogen atom); 393.3
- C-C: [CH2]CSC(=O)CC(=O)OC + O=[C]O; 388.1
- C-O: [CH3] (methyl radical) + [O]C(=O)CC(=O)SCCC(=O)O; 372.5
- C-C: CO[C]=O + [CH2]C(=O)SCCC(=O)O; 360.2
- C-C: [CH2]SC(=O)CC(=O)OC + [CH2]C(=O)O; 341.0
- C-S: COC(=O)CC(=O)[S] + [CH2]CC(=O)O; 325.6
- C-C: [CH2]C(=O)OC + O=[C]SCCC(=O)O; 325.3
- C-S: COC(=O)C[C]=O + O=C(O)CC[S]; 320.7

COC(=O)CSC(=O)CC(F)F

- C-F: COC(=O)CSC(=O)C[CH]F + [F] (fluorine atom); 506.3
- C-H: COC(=O)CSC(=O)C[C](F)F + [H] (hydrogen atom); 430.7
- C-H: [CH2]OC(=O)CSC(=O)CC(F)F + [H] (hydrogen atom); 418.5
- C-O: C[O] (methoxy radical) + O=[C]CSC(=O)CC(F)F; 417.2
- C-H: COC(=O)CSC(=O)[CH]C(F)F + [H] (hydrogen atom); 407.3
- C-H: COC(=O)[CH]SC(=O)CC(F)F + [H] (hydrogen atom); 375.4
- C-C: [CH2]C(=O)SCC(=O)OC + F[CH]F; 373.3
- C-O: [CH3] (methyl radical) + [O]C(=O)CSC(=O)CC(F)F; 369.9
- C-C: CO[C]=O + [CH2]SC(=O)CC(F)F; 360.7
- C-C: COC(=O)CS[C]=O + [CH2]C(F)F; 353.3
- C-S: COC(=O)C[S] + O=[C]CC(F)F; 324.1
- C-S: [CH2]C(=O)OC + O=C([S])CC(F)F; 305.3